Geometry and vibrations (computed, gas phase, Å, at the energy minimum)

**O=[N+]([O-])c1coc(O)n1, C3H2N2O4**

Harmonic vibrations (cm^-1): 69, 165, 196, 342, 404, 430, 446, 573, 599, 731, 750, 764, 802, 836, 983, 1008, 1136, 1193, 1234, 1327, 1416, 1495, 1596, 1630, 1680, 3330, 3818
Zero-point energy: 173 kJ/mol
Entropy at 298.15 K (vibrations below 60 cm^-1 counted as 60): 352.5 J/(mol K)
Rotational constants (GHz): 4.704, 1.141, 0.918

11
O=[N+]([O-])c1coc(O)n1 C3H2N2O4
O -0.065 -2.670 1.053
O -0.737 -1.124 2.432
O 0.496 0.441 -1.526
H -0.277 3.102 -0.264
N -0.287 0.821 0.536
C -0.059 -0.525 0.341
O 0.054 2.573 -0.997
C 0.413 -0.774 -0.896
H 0.709 -1.650 -1.436
C 0.062 1.315 -0.602
N -0.309 -1.509 1.361

**O=[N+]([O-])c1nc(CO)co1, C4H4N2O4**

Harmonic vibrations (cm^-1): 42, 63, 121, 178, 228, 315, 367, 412, 462, 540, 628, 657, 752, 773, 808, 842, 965, 999, 1011, 1078, 1137, 1195, 1232, 1307, 1344, 1377, 1401, 1429, 1509, 1596, 1620, 1636, 3036, 3122, 3303, 3823
Zero-point energy: 247 kJ/mol
Entropy at 298.15 K (vibrations below 60 cm^-1 counted as 60): 391.0 J/(mol K)
Rotational constants (GHz): 3.314, 0.819, 0.679

14
O=[N+]([O-])c1nc(CO)co1 C4H4N2O4
N -0.373 0.248 -0.676
C 1.860 -0.846 -0.439
C 0.027 -0.549 1.367
N -2.590 1.151 -0.192
O -2.692 1.584 -1.324
C 0.547 -0.424 0.123
H 0.367 -0.976 2.291
H 1.691 -1.563 -1.247
O -1.215 0.025 1.377
C -1.350 0.467 0.127
H 2.453 -1.334 0.330
O -3.415 1.231 0.704
H 2.080 0.725 -1.548
O 2.610 0.262 -0.894

**O=[N+]([O-])c1nc(Cc2ccccc2)co1, C10H8N2O3**

Harmonic vibrations (cm^-1): 24, 28, 48, 54, 151, 160, 230, 286, 314, 336, 410, 441, 495, 538, 616, 625, 629, 650, 698, 714, 765, 788, 797, 836, 842, 861, 934, 945, 988, 989, 1008, 1009, 1020, 1050, 1101, 1133, 1173, 1200, 1202, 1219, 1226, 1253, 1323, 1333, 1363, 1380, 1403, 1486, 1489, 1535, 1589, 1616, 1627, 1634, 1656, 3052, 3094, 3173, 3173, 3189, 3198, 3210, 3305
Zero-point energy: 446 kJ/mol
Entropy at 298.15 K (vibrations below 60 cm^-1 counted as 60): 463.2 J/(mol K)
Rotational constants (GHz): 2.112, 0.256, 0.248

23
O=[N+]([O-])c1nc(Cc2ccccc2)co1 C10H8N2O3
C 2.926 -0.867 0.986
H 0.001 2.084 -0.835
N -2.467 1.295 0.204
C 1.684 0.056 -1.320
H 3.087 -1.167 -2.383
H 3.407 -1.220 1.886
O -5.201 1.555 0.414
H 1.202 0.417 -2.220
C -1.237 0.652 0.097
O -5.372 -0.619 0.355
H 0.121 2.045 0.912
O -2.800 -0.911 0.168
C -1.451 -0.687 0.077
C -3.302 0.321 0.238
H 4.194 -1.995 -0.329
H 1.522 0.365 2.044
C 2.746 -0.837 -1.413
C 1.863 0.026 1.074
C 1.232 0.496 -0.076
H -0.820 -1.552 0.009
C 0.044 1.414 0.025
N -4.745 0.429 0.345
C 3.368 -1.302 -0.259